# Computed electron affinities of radicals (gas phase, 298.15 K, ±2 kJ/mol)

| radical | anion | electron affinity (kJ/mol) |
| --- | --- | --- |
| O=C(C[N+](=O)[O-])[N]CF | O=C(C[N+](=O)[O-])[N-]CF | 362 |
| O=C(C[N+](=O)[O-])[N]CS | O=C(C[N+](=O)[O-])[N-]CS | 358 |
| O=C(C[N+](=O)[O-])NC[S] | O=C(C[N+](=O)[O-])NC[S-] | 273 |